Conformers (computed, isolated molecules, atoms numbered as in the SMILES, hydrogens last, machine-learned potential, ±0.1 kcal/mol):

O/N=C/c1cccc(C(F)F)c1

conformer  shape                                                     ΔE (kcal/mol)
1          H13-O1-N2-C3 180°; N2-C3-C4-C5 -1°; C7-C8-C9-F10 34°      0.00
2          H13-O1-N2-C3 180°; N2-C3-C4-C5 -178°; C7-C8-C9-F10 -145°  0.09

19
O/N=C/c1cccc(C(F)F)c1 conformer 1, 0.00 kcal/mol
O 1.663 1.564 3.766
N 1.273 0.538 2.904
C 0.814 1.022 1.815
C 0.341 0.142 0.745
C 0.390 -1.251 0.855
C -0.073 -2.045 -0.182
C -0.587 -1.466 -1.340
C -0.639 -0.082 -1.452
C -1.148 0.547 -2.715
F -2.132 -0.214 -3.263
F -1.677 1.772 -2.461
C -0.173 0.719 -0.415
H 1.981 1.084 4.534
H 0.770 2.099 1.671
H 0.791 -1.694 1.754
H -0.037 -3.121 -0.092
H -0.957 -2.086 -2.144
H -0.378 0.677 -3.475
H -0.222 1.796 -0.504

19
O/N=C/c1cccc(C(F)F)c1 conformer 2, 0.09 kcal/mol
O -1.024 3.662 -1.932
N -0.820 2.327 -1.580
C -0.280 2.248 -0.426
C 0.034 0.947 0.167
C 0.594 0.907 1.444
C 0.902 -0.310 2.041
C 0.655 -1.498 1.367
C 0.101 -1.462 0.088
C -0.212 -2.740 -0.635
F 0.011 -2.600 -1.967
F 0.584 -3.748 -0.194
C -0.212 -0.250 -0.510
H -1.426 3.592 -2.801
H -0.049 3.151 0.133
H 0.787 1.833 1.970
H 1.337 -0.331 3.029
H 0.900 -2.447 1.820
H -1.246 -3.063 -0.511
H -0.636 -0.221 -1.503

O/N=C/c1cccc([C@@H](O)c2nn[nH]n2)c1

conformer  shape                                                                                                                              ΔE (kcal/mol)
1          H17-O1-N2-C3 -180°; N2-C3-C4-C5 2°; C7-C8-C9-O10 154°; C8-C9-O10-H23 134°; C8-C9-C11-N12 -128°; hydrogen bond O10-H···N12 2.09 Å   0.00
2          H17-O1-N2-C3 -180°; N2-C3-C4-C5 1°; C7-C8-C9-O10 4°; C8-C9-O10-H23 84°; C8-C9-C11-N12 82°                                          0.07
3          H17-O1-N2-C3 -179°; N2-C3-C4-C5 177°; C7-C8-C9-O10 177°; C8-C9-O10-H23 81°; C8-C9-C11-N12 84°                                      0.19
4          H17-O1-N2-C3 -180°; N2-C3-C4-C5 178°; C7-C8-C9-O10 136°; C8-C9-O10-H23 98°; C8-C9-C11-N12 -100°; hydrogen bond O10-H···N12 2.18 Å  0.38
5          H17-O1-N2-C3 -180°; N2-C3-C4-C5 177°; C7-C8-C9-O10 -35°; C8-C9-O10-H23 129°; C8-C9-C11-N12 62°; hydrogen bond O10-H···N15 2.14 Å   0.90